# Calculated proton affinity by substituent (gas phase, 298.15 K, from a machine-learned potential, ±0.6 kcal/mol)

substituent: molecule; product; proton affinity (kcal/mol)
cyano: CS(=O)(=O)CC(=O)Nc1cccc(C#N)c1; CS(=O)(=O)CC(=[OH+])Nc1cccc(C#N)c1; 201.9
trifluoromethyl: CS(=O)(=O)CC(=O)Nc1cccc(C(F)(F)F)c1; CS(=O)(=O)CC(=[OH+])Nc1cccc(C(F)(F)F)c1; 205.6
formyl: CS(=O)(=O)CC(=O)Nc1cccc(C=O)c1; CS(=O)(=O)CC(=[OH+])Nc1cccc(C=O)c1; 205.9
bromo: CS(=O)(=O)CC(=O)Nc1cccc(Br)c1; CS(=O)(=O)CC(=[OH+])Nc1cccc(Br)c1; 206.0
ethynyl: C#Cc1cccc(NC(=O)CS(C)(=O)=O)c1; C#Cc1cccc(NC(=[OH+])CS(C)(=O)=O)c1; 207.6
mercapto: CS(=O)(=O)CC(=O)Nc1cccc(S)c1; CS(=O)(=O)CC(=[OH+])Nc1cccc(S)c1; 207.7
methoxycarbonyl: COC(=O)c1cccc(NC(=O)CS(C)(=O)=O)c1; COC(=O)c1cccc(NC(=[OH+])CS(C)(=O)=O)c1; 208.4
acetyl: CC(=O)c1cccc(NC(=O)CS(C)(=O)=O)c1; CC(=O)c1cccc(NC(=[OH+])CS(C)(=O)=O)c1; 208.8
vinyl: C=Cc1cccc(NC(=O)CS(C)(=O)=O)c1; C=Cc1cccc(NC(=[OH+])CS(C)(=O)=O)c1; 209.0
methylthio: CSc1cccc(NC(=O)CS(C)(=O)=O)c1; CSc1cccc(NC(=[OH+])CS(C)(=O)=O)c1; 209.2
hydroxy: CS(=O)(=O)CC(=O)Nc1cccc(O)c1; CS(=O)(=O)CC(=[OH+])Nc1cccc(O)c1; 210.1
ethyl: CCc1cccc(NC(=O)CS(C)(=O)=O)c1; CCc1cccc(NC(=[OH+])CS(C)(=O)=O)c1; 210.3
isopropyl: CC(C)c1cccc(NC(=O)CS(C)(=O)=O)c1; CC(C)c1cccc(NC(=[OH+])CS(C)(=O)=O)c1; 210.4
tert-butyl: CC(C)(C)c1cccc(NC(=O)CS(C)(=O)=O)c1; CC(C)(C)c1cccc(NC(=[OH+])CS(C)(=O)=O)c1; 210.8
cyclopropyl: CS(=O)(=O)CC(=O)Nc1cccc(C2CC2)c1; CS(=O)(=O)CC(=[OH+])Nc1cccc(C2CC2)c1; 210.9
hydroxymethyl: CS(=O)(=O)CC(=O)Nc1cccc(CO)c1; CS(=O)(=O)CC(=[OH+])Nc1cccc(CO)c1; 211.5
acetamido: CC(=O)Nc1cccc(NC(=O)CS(C)(=O)=O)c1; CC(=O)Nc1cccc(NC(=[OH+])CS(C)(=O)=O)c1; 212.2
amino: CS(=O)(=O)CC(=O)Nc1cccc(N)c1; CS(=O)(=O)CC(=[OH+])Nc1cccc(N)c1; 212.9
aminomethyl: CS(=O)(=O)CC(=O)Nc1cccc(CN)c1; CS(=O)(=O)CC(=[OH+])Nc1cccc(CN)c1; 213.4
dimethylamino: CN(C)c1cccc(NC(=O)CS(C)(=O)=O)c1; CN(C)c1cccc(NC(=[OH+])CS(C)(=O)=O)c1; 215.3